# Geometry (computed, gas phase, Å, at the energy minimum)

45
C17H26N2
H -0.7452 1.2887 4.6114
C 0.3912 1.7745 2.7964
C 0.2408 0.9281 -2.6863
N 0.9791 -0.0616 -1.9014
C 0.7798 -0.5289 2.3481
H 4.1500 -2.0453 -1.2022
C 0.1756 0.7195 1.7166
C 0.7311 0.9721 0.3283
H 2.9267 -2.4098 0.7038
C 0.5320 -1.7504 1.4825
H -1.6846 2.6243 -1.7645
C 0.4810 -0.2629 -0.5396
H 1.8029 1.1843 0.3769
C -3.1979 -0.6096 -3.2233
C 1.0891 -1.5407 0.0651
C -4.0360 0.3664 -2.6898
H 1.4137 2.1530 2.7290
H -0.8439 -0.8756 3.7051
H 0.9768 -2.6468 1.9210
H 1.8608 -0.3617 2.4361
H 0.7252 -1.1147 4.4642
H 0.4750 1.9237 -2.3093
C 0.1869 1.0034 4.1266
C 0.1808 -0.4988 3.7493
H 0.7665 -2.3806 -0.5593
H 0.2519 1.8444 -0.1215
H -3.6176 -1.5174 -3.6336
C -1.2607 0.7481 -2.7063
H -0.5474 -1.9236 1.4253
H 3.0768 -0.9849 -1.8226
C -2.1082 1.7169 -2.1769
H -1.1773 -1.1830 -3.6440
H 0.9483 -0.9532 -2.3829
H -5.1064 0.2177 -2.6826
C -3.4886 1.5317 -2.1689
H -0.2793 2.6274 2.6975
C 2.6188 -1.5789 0.0656
C -1.8228 -0.4173 -3.2303
H -0.6093 -0.4203 -0.5485
H -0.9042 0.5378 1.6236
H 3.0182 -0.6667 0.5210
N 3.1647 -1.8285 -1.2709
H 0.6292 0.8789 -3.7045
H 0.9891 1.2261 4.8285
H -4.1324 2.2939 -1.7527
SMILES: NC[C@H]1C[C@@H]2CCC[C@H]2C[C@H]1NCc1ccccc1

22
C6H13N3
H 0.9766 3.5073 -0.2224
N 1.1553 2.5744 -0.5673
C 0.9051 -0.9081 1.0153
H -0.8125 -2.3343 1.3883
C -0.1208 -0.1136 -1.0764
H 1.5769 -1.7431 0.8076
C 1.0214 0.1780 -0.0819
C -0.5197 -1.3913 0.9493
H -0.0459 1.7420 0.9173
C 0.9445 1.5882 0.4922
H 2.1196 2.5587 -0.8733
H -2.3963 -0.6773 1.2480
H -2.7361 -1.0668 -1.5260
H 1.9865 0.0885 -0.5872
C -1.1419 -0.9145 -0.2988
N -1.5021 -0.2779 0.9785
H -1.7753 -2.3802 -1.5378
N -2.1758 -1.6710 -0.9372
H 1.1621 -0.5126 1.9994
H 1.6722 1.6700 1.3091
H 0.2340 -0.7265 -1.9084
H -0.5280 0.8100 -1.4883
SMILES: NC[C@H]1C[C@H]2N[C@@]2(N)C1

46
C15H28N2S
H 0.3567 -1.2527 3.3222
H 1.3284 -2.5441 3.3971
S 1.6048 -1.7672 -2.9863
H 0.1608 3.1788 3.5635
C -0.5784 -0.3798 -1.9713
N 0.9056 -1.8869 2.7561
H -0.3135 3.9233 1.2558
C -1.2660 0.3454 -0.8054
H -2.0529 2.7666 -0.0904
H -0.5216 0.2964 -2.8297
C -1.0039 3.2262 1.7404
C 0.3327 -3.0176 -3.2517
H -1.8167 3.8322 2.1432
H -2.3055 1.6101 1.2076
C -1.0126 -2.3762 -3.5438
C 0.9891 -1.4324 -0.2562
H 0.2659 -3.6689 -2.3776
C 0.2568 0.5713 1.2396
H 1.4644 0.1013 -1.6556
H -1.7163 -0.4006 -0.1444
C -0.2788 2.4821 2.8479
H -0.9243 -1.7465 -4.4318
H 0.0047 2.4825 -1.5137
C -1.4885 -1.5517 -2.3568
C -0.4810 1.3157 0.0925
H -0.5258 -0.0190 1.7323
C -1.5497 2.2377 0.7231
H 1.7824 -2.1801 -0.2932
C 0.7987 1.5758 2.2687
H -2.4883 -1.1569 -2.5546
C 0.8542 -0.8007 -1.6434
H 0.6841 -3.6180 -4.0900
H -1.5882 -2.2152 -1.4909
H 1.2860 1.0425 3.0844
H 1.5820 2.1823 1.8000
C 1.3735 -0.4059 0.8186
H 0.0811 -1.9638 0.0367
C 1.9456 -1.1540 2.0298
H 2.5109 -0.4681 2.6676
H 2.6616 -1.8874 1.6584
N 0.4823 2.0715 -0.7193
H -0.9999 1.8706 3.3997
H 2.1938 0.1939 0.4086
H -1.7480 -3.1545 -3.7620
H 0.8615 2.8455 -0.1886
H -2.1079 0.8966 -1.2372
SMILES: NC[C@H]1C[C@H]2SCCC[C@H]2C[C@@]2(N)CCCC[C@H]12

46
C15H28N2S
H 1.5260 0.1544 1.5457
H 1.6272 1.9745 -0.9757
H -0.7507 -1.7625 1.0212
H -3.2975 1.4192 -1.8957
C 3.7766 -1.5004 1.8838
H -2.0883 -1.1427 -0.7720
H -1.7139 1.7743 0.0183
N 0.8875 1.7685 -0.3126
H -1.9874 0.2450 3.3301
H 5.0172 -1.3533 0.1443
C -0.2926 -0.9666 1.6164
C -1.0267 0.3643 1.4336
C -2.4172 -0.1055 -0.6732
C 1.5526 -1.1335 -0.1652
C -2.8327 0.4380 -2.0373
H 1.4592 -2.2172 -0.3001
H 3.9485 -0.4691 2.1998
H 0.4279 2.6536 -0.1234
C 0.6114 -0.4966 -1.2099
H -3.5886 -0.2076 -2.4870
S 2.1111 -1.9839 2.3888
H -3.2929 -0.1333 -0.0225
H 0.3147 1.5342 -2.9459
H 3.8678 -2.6874 0.1047
C 3.0206 -0.7819 -0.4240
C -2.2926 0.3655 2.2901
H -0.1644 -1.2206 -1.4549
H -1.9418 1.0701 -3.8999
H 4.4589 -2.1400 2.4424
H -3.7196 1.6870 2.9150
C 3.9899 -1.6386 0.3847
H -0.9442 2.4300 -2.1047
C -1.3211 0.7490 -0.0244
C -0.5534 1.4235 -2.2900
N -3.0151 1.6341 2.1920
H 1.1925 -0.3825 -2.1316
H 3.1794 0.2749 -0.1873
H -0.3834 1.1476 1.8410
C -1.6369 0.5931 -2.9669
H -2.9100 -0.5074 2.0430
C 1.1960 -0.8547 1.2953
H -3.5083 1.6982 1.3111
H 3.2366 -0.9094 -1.4874
H -0.4024 -1.2665 2.6626
C -0.0763 0.8529 -0.9389
H -1.2436 -0.3906 -3.2335
SMILES: NC[C@H]1C[C@H]2SCCC[C@@H]2C[C@@]2(N)CCCC[C@@H]12